Computed conformers of FC(F)(F)O/C=C/C=N/OC(F)(F)F (gas phase, atoms numbered as in the SMILES, hydrogens last, ±0.1 kcal/mol)

conformer: shape | relative energy (kcal/mol)
1: F1-C2-O5-C6 -60°; C2-O5-C6-C7 -179°; C6-C7-C8-N9 180°; C8-N9-O10-C11 -180°; N9-O10-C11-F12 -180° | 0.00
2: F1-C2-O5-C6 180°; C2-O5-C6-C7 0°; C6-C7-C8-N9 180°; C8-N9-O10-C11 180°; N9-O10-C11-F12 61° | 1.15
3: F1-C2-O5-C6 -59°; C2-O5-C6-C7 -169°; C6-C7-C8-N9 24°; C8-N9-O10-C11 -178°; N9-O10-C11-F12 180° | 2.40
4: F1-C2-O5-C6 61°; C2-O5-C6-C7 0°; C6-C7-C8-N9 0°; C8-N9-O10-C11 179°; N9-O10-C11-F12 180° | 3.83

17
FC(F)(F)O/C=C/C=N/OC(F)(F)F conformer 1, 0.00 kcal/mol
F 0.161 4.187 -0.820
C 1.249 3.537 -1.230
F 2.166 3.662 -0.272
F 1.696 4.099 -2.329
O 0.985 2.238 -1.508
C 0.505 1.492 -0.459
C 0.230 0.201 -0.641
C -0.278 -0.593 0.453
N -0.537 -1.828 0.247
O -1.018 -2.397 1.451
C -1.294 -3.714 1.236
F -1.736 -4.190 2.385
F -2.225 -3.890 0.310
F -0.221 -4.401 0.870
H 0.373 2.011 0.480
H 0.378 -0.270 -1.602
H -0.436 -0.146 1.431

17
FC(F)(F)O/C=C/C=N/OC(F)(F)F conformer 2, 1.15 kcal/mol
F -4.767 -0.756 -0.422
C -3.514 -0.423 -0.202
F -3.333 0.837 -0.583
F -3.277 -0.489 1.104
O -2.741 -1.287 -0.906
C -1.375 -1.169 -0.860
C -0.647 -0.276 -0.185
C 0.794 -0.338 -0.284
N 1.490 0.522 0.357
O 2.862 0.268 0.113
C 3.606 1.189 0.787
F 3.419 1.128 2.098
F 4.869 0.908 0.521
F 3.349 2.428 0.396
H -0.933 -1.936 -1.476
H -1.074 0.497 0.433
H 1.272 -1.102 -0.891

17
FC(F)(F)O/C=C/C=N/OC(F)(F)F conformer 3, 2.40 kcal/mol
F -1.974 1.049 2.809
C -0.870 0.559 3.367
F -0.699 1.121 4.543
F -1.057 -0.748 3.532
O 0.232 0.820 2.622
C 0.217 0.320 1.343
C 1.336 0.345 0.622
C 1.370 -0.125 -0.757
N 0.298 -0.139 -1.452
O 0.586 -0.700 -2.721
C -0.543 -0.669 -3.483
F -0.213 -1.192 -4.650
F -1.528 -1.383 -2.955
F -0.991 0.563 -3.674
H -0.726 -0.060 0.976
H 2.254 0.703 1.063
H 2.308 -0.464 -1.185

17
FC(F)(F)O/C=C/C=N/OC(F)(F)F conformer 4, 3.83 kcal/mol
F 0.732 -0.868 3.551
C -0.584 -0.713 3.427
F -1.084 -0.410 4.605
F -1.092 -1.879 3.036
O -0.904 0.296 2.582
C -0.501 0.246 1.271
C 0.200 -0.718 0.670
C 0.561 -0.635 -0.742
N 0.217 0.368 -1.453
O 0.699 0.183 -2.771
C 0.320 1.249 -3.530
F 0.793 1.027 -4.741
F -0.998 1.375 -3.598
F 0.814 2.392 -3.077
H -0.838 1.130 0.754
H 0.531 -1.597 1.198
H 1.133 -1.446 -1.182